Conformers, calculated (isolated molecules, atoms numbered as in the SMILES, hydrogens last, machine-learned potential, ±0.4 kJ/mol):

N=C(CC(F)(F)F)OCc1ccco1

conformer: shape | energy above the lowest (kJ/mol)
1: N1-C2-C3-C4 72°; C2-C3-C4-F5 56°; N1-C2-O8-C9 2°; C2-O8-C9-C10 83°; O8-C9-C10-C11 -95° | 0.0
2: N1-C2-C3-C4 75°; C2-C3-C4-F5 -64°; N1-C2-O8-C9 0°; C2-O8-C9-C10 179°; O8-C9-C10-C11 105° | 0.7
3: N1-C2-C3-C4 70°; C2-C3-C4-F5 -65°; N1-C2-O8-C9 0°; C2-O8-C9-C10 179°; O8-C9-C10-C11 106° | 0.7
4: N1-C2-C3-C4 -79°; C2-C3-C4-F5 -176°; N1-C2-O8-C9 1°; C2-O8-C9-C10 179°; O8-C9-C10-C11 -9° | 5.7

N=C(CC(F)(F)F)OCc1cccs1

1: N1-C2-C3-C4 77°; C2-C3-C4-F5 57°; N1-C2-O8-C9 -5°; C2-O8-C9-C10 -82°; O8-C9-C10-C11 98° | 0.0
2: N1-C2-C3-C4 75°; C2-C3-C4-F5 177°; N1-C2-O8-C9 3°; C2-O8-C9-C10 84°; O8-C9-C10-C11 -98° | 0.1
3: N1-C2-C3-C4 77°; C2-C3-C4-F5 56°; N1-C2-O8-C9 -3°; C2-O8-C9-C10 -179°; O8-C9-C10-C11 -112° | 0.9
4: N1-C2-C3-C4 -71°; C2-C3-C4-F5 65°; N1-C2-O8-C9 2°; C2-O8-C9-C10 180°; O8-C9-C10-C11 112° | 0.9
5: N1-C2-C3-C4 70°; C2-C3-C4-F5 56°; N1-C2-O8-C9 0°; C2-O8-C9-C10 180°; O8-C9-C10-C11 106° | 0.9

N=C(CC(F)F)OC[C@@H]1CO1

1: N1-C2-C3-C4 116°; C2-C3-C4-F5 178°; N1-C2-O7-C8 -3°; C2-O7-C8-C9 178°; O7-C8-C9-C10 148° | 0.0
2: N1-C2-C3-C4 123°; C2-C3-C4-F5 -180°; N1-C2-O7-C8 -2°; C2-O7-C8-C9 80°; O7-C8-C9-C10 145° | 0.1
3: N1-C2-C3-C4 119°; C2-C3-C4-F5 -64°; N1-C2-O7-C8 -2°; C2-O7-C8-C9 -178°; O7-C8-C9-C10 -96° | 3.0
4: N1-C2-C3-C4 117°; C2-C3-C4-F5 -64°; N1-C2-O7-C8 1°; C2-O7-C8-C9 173°; O7-C8-C9-C10 15° | 3.6
5: N1-C2-C3-C4 -71°; C2-C3-C4-F5 -54°; N1-C2-O7-C8 3°; C2-O7-C8-C9 86°; O7-C8-C9-C10 -103° | 7.9

N=C(CC(F)F)OCCCl

1: N1-C2-C3-C4 109°; C2-C3-C4-F5 177°; N1-C2-O7-C8 -6°; C2-O7-C8-C9 -77°; O7-C8-C9-Cl10 -60° | 0.0
2: N1-C2-C3-C4 -124°; C2-C3-C4-F5 -180°; N1-C2-O7-C8 0°; C2-O7-C8-C9 -78°; O7-C8-C9-Cl10 -61° | 1.4
3: N1-C2-C3-C4 118°; C2-C3-C4-F5 -65°; N1-C2-O7-C8 -4°; C2-O7-C8-C9 -176°; O7-C8-C9-Cl10 66° | 1.6
4: N1-C2-C3-C4 -123°; C2-C3-C4-F5 178°; N1-C2-O7-C8 0°; C2-O7-C8-C9 81°; O7-C8-C9-Cl10 175° | 2.1
5: N1-C2-C3-C4 120°; C2-C3-C4-F5 179°; N1-C2-O7-C8 -3°; C2-O7-C8-C9 82°; O7-C8-C9-Cl10 174° | 2.6

18
N=C(CC(F)F)OCCCl conformer 1, 0.0 kJ/mol
N 1.0558 -0.4907 1.4062
C 0.5569 -0.7156 0.2641
C -0.2945 -1.8710 -0.1769
C -1.7190 -1.4204 -0.4010
F -2.4519 -2.4632 -0.8688
F -2.2687 -1.0449 0.7841
O 0.7124 0.1448 -0.7625
C 1.3502 1.3859 -0.4640
C 0.4157 2.3382 0.2401
Cl -1.0150 2.6940 -0.7657
H 0.8268 -1.2436 2.0442
H -0.2978 -2.6584 0.5733
H 0.0848 -2.2664 -1.1178
H -1.8114 -0.5880 -1.0953
H 1.6521 1.7858 -1.4277
H 2.2217 1.2109 0.1655
H 0.9214 3.2815 0.4265
H 0.0603 1.9211 1.1757

18
N=C(CC(F)F)OCCCl conformer 2, 1.4 kJ/mol
N 1.2973 -0.6620 0.9090
C 0.1676 -0.1739 0.6093
C -0.9423 0.2437 1.5318
C -2.2396 -0.4538 1.2068
F -3.2014 -0.0303 2.0667
F -2.0988 -1.7930 1.3918
O -0.1908 0.0542 -0.6693
C 0.7684 -0.2810 -1.6722
C 1.8637 0.7500 -1.7859
Cl 1.2079 2.3462 -2.2365
H 1.3730 -0.7845 1.9119
H -0.6821 0.0208 2.5642
H -1.1033 1.3165 1.4287
H -2.5861 -0.2871 0.1903
H 1.2155 -1.2470 -1.4396
H 0.1987 -0.3389 -2.5951
H 2.5612 0.4561 -2.5654
H 2.3910 0.8640 -0.8462

18
N=C(CC(F)F)OCCCl conformer 3, 1.6 kJ/mol
N -1.3484 -1.4884 -0.5534
C -0.2772 -0.8143 -0.5819
C 0.6444 -0.5542 -1.7391
C 0.7208 0.9190 -2.0611
F -0.4889 1.3528 -2.5009
F 1.6062 1.1094 -3.0733
O 0.1908 -0.1960 0.5201
C -0.6410 -0.2783 1.6749
C 0.0098 0.5386 2.7553
Cl 0.0428 2.2706 2.3342
H -1.5532 -1.8638 -1.4722
H 1.6477 -0.8930 -1.4828
H 0.3044 -1.0827 -2.6267
H 1.0172 1.5384 -1.2178
H -1.6375 0.0884 1.4357
H -0.7246 -1.3189 1.9918
H 1.0380 0.2292 2.9170
H -0.5513 0.4434 3.6801

18
N=C(CC(F)F)OCCCl conformer 4, 2.1 kJ/mol
N -0.0999 -1.0386 1.4543
C -0.0492 -0.8569 0.2030
C 0.7855 -1.5853 -0.8119
C 1.6575 -0.6397 -1.6004
F 2.4180 -1.3533 -2.4692
F 2.5080 0.0075 -0.7605
O -0.8005 0.0824 -0.4094
C -1.6611 0.8611 0.4316
C -0.8734 1.9650 1.1016
Cl -2.0052 2.9921 2.0162
H 0.5300 -1.7829 1.7295
H 1.4276 -2.3135 -0.3219
H 0.1315 -2.1021 -1.5138
H 1.1030 0.1086 -2.1605
H -2.4112 1.2779 -0.2340
H -2.1296 0.2219 1.1754
H -0.3794 2.5945 0.3679
H -0.1517 1.5613 1.8021

N=C(CC(F)F)OCCc1ccccc1

1: N1-C2-C3-C4 115°; C2-C3-C4-F5 -66°; N1-C2-O7-C8 -8°; C2-O7-C8-C9 -166°; O7-C8-C9-C10 59° | 0.0
2: N1-C2-C3-C4 -117°; C2-C3-C4-F5 -179°; N1-C2-O7-C8 3°; C2-O7-C8-C9 82°; O7-C8-C9-C10 -179° | 1.6
3: N1-C2-C3-C4 120°; C2-C3-C4-F5 -64°; N1-C2-O7-C8 -1°; C2-O7-C8-C9 83°; O7-C8-C9-C10 -179° | 2.0
4: N1-C2-C3-C4 124°; C2-C3-C4-F5 -64°; N1-C2-O7-C8 1°; C2-O7-C8-C9 78°; O7-C8-C9-C10 53° | 2.7
5: N1-C2-C3-C4 126°; C2-C3-C4-F5 179°; N1-C2-O7-C8 3°; C2-O7-C8-C9 176°; O7-C8-C9-C10 -61° | 2.8

N=C(CC(F)F)OCOC(F)(F)F

1: N1-C2-C3-C4 113°; C2-C3-C4-F5 -66°; N1-C2-O7-C8 -7°; C2-O7-C8-O9 -79°; O7-C8-O9-C10 -72° | 0.0
2: N1-C2-C3-C4 -120°; C2-C3-C4-F5 -180°; N1-C2-O7-C8 1°; C2-O7-C8-O9 180°; O7-C8-O9-C10 95° | 2.6
3: N1-C2-C3-C4 123°; C2-C3-C4-F5 -62°; N1-C2-O7-C8 3°; C2-O7-C8-O9 83°; O7-C8-O9-C10 -164° | 6.3
4: N1-C2-C3-C4 7°; C2-C3-C4-F5 58°; N1-C2-O7-C8 -1°; C2-O7-C8-O9 -176°; O7-C8-O9-C10 91° | 7.2
5: N1-C2-C3-C4 -81°; C2-C3-C4-F5 -63°; N1-C2-O7-C8 -1°; C2-O7-C8-O9 -80°; O7-C8-O9-C10 -81° | 7.4

19
N=C(CC(F)F)OCOC(F)(F)F conformer 1, 0.0 kJ/mol
N 0.7767 1.5676 1.2549
C -0.1931 0.8312 0.9296
C -1.5991 1.2090 0.5708
C -1.8940 0.9174 -0.8820
F -1.1326 1.7181 -1.6700
F -3.1928 1.2178 -1.1384
O -0.0591 -0.5258 0.8578
C 1.2381 -1.0357 1.0223
O 2.0052 -0.9128 -0.1622
C 1.6835 -1.7263 -1.1838
F 2.6394 -1.6429 -2.0876
F 1.5662 -3.0032 -0.8062
F 0.5300 -1.3906 -1.7678
H 0.5014 2.5426 1.2562
H -2.2933 0.6286 1.1771
H -1.7666 2.2690 0.7468
H -1.7125 -0.1149 -1.1709
H 1.1155 -2.0793 1.2893
H 1.7871 -0.4699 1.7641

19
N=C(CC(F)F)OCOC(F)(F)F conformer 2, 2.6 kJ/mol
N -1.7731 1.0866 -0.4515
C -0.5356 0.9781 -0.2078
C 0.5028 2.0537 -0.0792
C 1.6025 1.8937 -1.1009
F 2.5096 2.8890 -0.9370
F 1.0855 2.0219 -2.3507
O 0.0243 -0.2362 -0.0195
C -0.8760 -1.3231 -0.1419
O -0.1223 -2.4877 0.0817
C -0.1367 -2.9495 1.3473
F 0.2207 -2.0231 2.2364
F -1.3490 -3.3795 1.7065
F 0.7044 -3.9598 1.4224
H -2.0293 2.0592 -0.5753
H 0.0495 3.0331 -0.2145
H 0.9529 2.0011 0.9114
H 2.1210 0.9398 -1.0454
H -1.2614 -1.3761 -1.1540
H -1.6900 -1.2209 0.5719

19
N=C(CC(F)F)OCOC(F)(F)F conformer 3, 6.3 kJ/mol
N 0.7642 -0.0581 1.4249
C 0.6867 -0.4782 0.2399
C 1.6443 -1.3377 -0.5300
C 0.9861 -2.5920 -1.0514
F 0.5407 -3.3409 -0.0091
F 1.9091 -3.3337 -1.7138
O -0.3826 -0.1670 -0.5513
C -1.3361 0.6818 0.0043
O -0.8566 2.0130 -0.1906
C -1.4613 2.9462 0.5577
F -1.2812 2.7603 1.8650
F -2.7866 2.9696 0.3542
F -0.9676 4.1239 0.2291
H 1.6044 -0.4021 1.8744
H 2.0217 -0.7751 -1.3835
H 2.4805 -1.6288 0.1014
H 0.1476 -2.4080 -1.7182
H -2.2464 0.5395 -0.5684
H -1.4670 0.4873 1.0653

19
N=C(CC(F)F)OCOC(F)(F)F conformer 4, 7.2 kJ/mol
N 1.3529 1.0667 0.3894
C 0.7245 0.2218 -0.3090
C 1.2160 -0.8806 -1.2109
C 2.7004 -1.1202 -1.1916
F 3.1230 -1.4186 0.0647
F 3.3760 -0.0050 -1.5825
O -0.6278 0.2207 -0.3344
C -1.2307 1.2047 0.4842
O -2.6190 0.9904 0.4102
C -3.1308 0.1729 1.3502
F -2.5309 -1.0166 1.3833
F -4.4093 -0.0033 1.0832
F -3.0228 0.6922 2.5767
H 2.3547 0.9432 0.3108
H 0.7119 -1.8052 -0.9304
H 0.9148 -0.6520 -2.2334
H 2.9996 -1.9355 -1.8472
H -0.8597 1.1299 1.5035
H -1.0427 2.1948 0.0833